Computed electron affinities of radicals (isolated molecules, 298.15 K, ±0.4 kcal/mol):

radical: anion, electron affinity (kcal/mol)
C=COCC(=C)[NH]: C=COCC(=C)[NH-], 34.6